# Bond dissociation enthalpies of N#Cc1c[nH]c2cc(C(F)(F)F)ccc12, computed (gas phase, 298.15 K, from a machine-learned potential, ±0.03 eV)

bond,radicals formed,bond dissociation enthalpy (eV)
C-C,[C]#N + FC(F)(F)c1ccc2[c]c[nH]c2c1,6.163
C-C,N#Cc1c[nH]c2c[c]ccc12 + F[C](F)F,4.811
C-F,N#Cc1c[nH]c2cc([C](F)F)ccc12 + [F],5.166
C-H,N#Cc1[c][nH]c2cc(C(F)(F)F)ccc12 + [H],5.245
N-H,N#CC1=C[N]c2cc(C(F)(F)F)ccc21 + [H],4.112
C-H,N#Cc1c[nH]c2[c]c(C(F)(F)F)ccc12 + [H],5.011
C-H,N#Cc1c[nH]c2cc(C(F)(F)F)[c]cc12 + [H],4.977
C-H,N#Cc1c[nH]c2cc(C(F)(F)F)c[c]c12 + [H],4.987